# Effects of one substituent (computed, isolated molecules, 298.15 K, ±0.02 eV)

## Bond dissociation enthalpy

substituent	molecule	product	bond dissociation enthalpy (eV)
H	CCCON=O	C[CH]CON=O + [H]	4.312
chloro	O=NOCCCCl	O=NOC[CH]CCl + [H]	4.318
phenyl	O=NOCCCc1ccccc1	O=NOC[CH]Cc1ccccc1 + [H]	4.340
vinyl	C=CCCCON=O	C=CC[CH]CON=O + [H]	4.344
carbamoyl	NC(=O)CCCON=O	NC(=O)C[CH]CON=O + [H]	4.391

## Deprotonation enthalpy

substituent	molecule	product	deprotonation enthalpy (eV)
methylsulfonyl	CC(CN(C)C)OC(=O)CS(C)(=O)=O	CC(CN(C)C)OC(=O)[CH-]S(C)(=O)=O	14.842
dihydroxyboryl	CC(CN(C)C)OC(=O)CB(O)O	CC(CN(C)C)OC(=O)[CH-]B(O)O	15.170
4-methylphenyl	Cc1ccc(CC(=O)OC(C)CN(C)C)cc1	Cc1ccc([CH-]C(=O)OC(C)CN(C)C)cc1	15.321
fluoromethyl	CC(CN(C)C)OC(=O)CCF	CC(CN(C)C)OC(=O)[CH-]CF	15.524
H	CC(=O)OC(C)CN(C)C	[CH2-]C(=O)OC(C)CN(C)C	16.070

substituent	molecule	product	deprotonation enthalpy (eV)
nitro	O=[N+]([O-])CNS(=O)(=O)CF	O=[N+]([O-])[CH-]NS(=O)(=O)CF	14.567
formyl	O=CCNS(=O)(=O)CF	O=C[CH-]NS(=O)(=O)CF	14.688
methoxycarbonyl	COC(=O)CNS(=O)(=O)CF	COC(=O)[CH-]NS(=O)(=O)CF	15.113
cyano	N#CCNS(=O)(=O)CF	N#C[CH-]NS(=O)(=O)CF	15.139
methylsulfonyl	CS(=O)(=O)CNS(=O)(=O)CF	CS(=O)(=O)[CH-]NS(=O)(=O)CF	15.191